Geometry (calculated, gas phase, Å, at the energy minimum)

22
C8H11NOS
C -0.783 -1.371 -0.604
C -0.762 0.162 -0.431
H -0.922 0.628 -1.402
O -1.297 -2.845 1.226
S 0.614 2.405 0.440
C 0.763 -0.052 1.546
H 1.382 0.346 -0.473
H -1.588 0.462 0.217
H -0.026 0.276 2.228
H 0.819 4.049 -1.230
N -3.022 -2.121 -1.729
H 1.579 -1.911 0.819
H 0.040 -1.657 -1.266
H -0.237 2.755 -1.804
H 0.794 -2.061 2.397
H 1.532 2.528 -1.785
C -2.032 -1.817 -1.217
C 0.553 0.614 0.190
C -0.534 -2.044 0.747
C 0.731 -1.579 1.425
H 1.713 0.265 1.974
C 0.683 2.971 -1.268
SMILES: CS[C@H]1CCC(=O)[C@@H](C#N)C1

42
C11H18FN5O4S3
H 3.849 0.299 2.530
C -0.488 -0.420 -4.162
C 0.209 1.139 0.286
O -4.136 -1.251 -4.462
H 0.585 1.163 2.809
C 3.030 -0.337 2.198
C 0.629 0.089 2.614
C -0.073 -1.199 -2.162
H -3.633 1.968 -4.302
O -1.069 -1.721 0.519
H -0.637 -1.589 3.097
H -0.217 -0.045 -5.136
H -0.818 1.332 0.583
S -1.803 -1.208 -2.123
H -2.596 0.032 3.387
C 2.357 0.263 0.975
N -1.843 0.145 2.722
H 3.442 -1.306 1.929
C 0.836 -0.010 1.076
H 1.205 3.006 -0.224
S 0.359 -1.624 0.466
O 1.188 -2.585 1.109
C 1.144 2.306 0.607
H 1.718 -1.599 -1.328
N -3.828 1.096 -3.833
C -1.768 -0.570 -3.726
H 1.761 -1.540 3.473
N 0.727 -1.680 -1.134
N 2.433 1.664 0.856
C -0.634 -0.502 3.227
N 0.481 -0.778 -3.265
S -3.199 -0.192 -4.633
O -2.746 0.227 -5.919
H 0.794 2.852 1.485
F 2.907 -0.332 -0.189
H 0.242 0.927 -0.783
C 1.910 -0.486 3.244
H -2.137 -0.325 1.875
H -4.811 0.955 -3.651
H 2.136 0.027 4.177
H -0.568 -0.314 4.300
H 3.063 2.126 1.486
SMILES: NC[C@H]1CC[C@]2(F)NCC[C@]12S(=O)(=O)Nc1ncc(S(N)(=O)=O)s1

42
C11H18FN5O4S3
H 2.758 -1.993 6.198
N -2.538 -0.515 -0.778
C 0.921 -0.780 3.855
C -0.952 1.246 -0.230
O 1.742 -0.299 -0.454
F -2.612 1.188 -2.320
H 3.851 -0.870 5.572
O 2.398 1.003 4.963
O 0.606 -1.878 -1.989
H 2.136 1.822 -1.098
N -0.810 -1.602 2.573
S 1.581 -0.655 2.265
H 1.606 1.768 -3.945
C -1.932 -0.021 -1.951
H -1.449 -1.767 -3.104
H -1.145 2.277 -0.510
H -0.180 1.249 0.537
N 1.915 2.305 -1.959
C 0.095 -1.319 1.675
C -2.261 0.542 0.245
S 1.756 -0.231 5.275
H -0.922 0.665 -4.749
S 0.543 -0.895 -0.961
H -3.075 1.263 0.284
N -0.152 -1.618 0.345
H -0.957 -1.445 4.690
H -2.652 -0.698 -3.851
C -1.739 -0.734 -3.262
H 2.037 0.398 -2.937
H 2.767 2.753 -2.265
H 0.207 -0.583 -4.233
H -1.103 -1.932 0.170
O 0.829 -0.362 6.350
C -0.019 1.056 -2.805
C -0.338 -1.293 3.821
H -3.528 -0.687 -0.892
H -2.157 0.078 1.222
N 2.958 -1.330 5.464
H -0.523 2.018 -2.882
C -0.553 0.457 -1.482
C 1.469 1.333 -2.953
C -0.578 0.089 -3.893
SMILES: NC[C@H]1CC[C@@]2(F)NCC[C@]12S(=O)(=O)Nc1ncc(S(N)(=O)=O)s1

38
C11H22N2OS2
C 1.044 -0.320 1.612
N 0.114 0.951 -0.230
C -1.448 -0.364 1.329
H 1.405 -0.143 -4.210
H -1.399 -1.313 1.871
H 0.013 -1.106 -0.044
H -0.872 1.561 4.160
C 0.878 0.365 -3.403
H 0.306 -1.278 -2.193
O 1.860 0.710 -2.445
H 3.506 -0.721 2.648
H -3.026 -1.259 -1.953
S 0.988 1.070 2.802
C -1.347 0.127 -2.083
H 4.278 -1.019 1.094
H 2.272 -0.462 -0.008
N 2.336 -0.280 0.983
C -1.713 0.748 2.339
C -0.099 -0.226 0.596
H -0.638 -1.137 -3.658
C -0.672 0.762 3.448
C 3.341 -1.097 1.639
H -1.823 1.701 -0.726
H -1.725 1.713 1.827
C -0.925 1.296 -1.198
H -1.576 -1.856 -1.192
H 3.062 -2.156 1.711
C -2.173 -0.957 -1.346
H 0.319 1.740 0.374
S -2.909 -0.478 0.230
H 1.408 0.880 -1.599
H 0.898 -1.241 2.192
H -0.512 2.080 -1.837
H 0.418 1.264 -3.833
C -0.198 -0.557 -2.843
H -2.006 0.583 -2.826
H -2.705 0.601 2.773
H -0.679 -0.182 3.997
SMILES: CN[C@H]1SCC[C@H]2SC[C@H](CCO)CN[C@H]21

38
C11H22N2OS2
H -0.541 1.529 1.753
C 0.723 -3.032 2.231
H -0.763 -2.558 -3.053
H -0.626 -4.535 -1.745
H -0.767 -1.522 0.491
C 1.328 -1.949 0.104
H -2.058 -2.358 -1.882
C 0.213 3.335 -0.045
H 1.195 2.872 0.079
N 0.427 0.226 0.438
C -0.348 -1.073 -1.557
H 1.020 5.718 0.560
C -0.697 1.709 -1.686
C -0.468 -3.609 -1.195
H 2.565 -2.434 1.623
H -0.990 -3.702 -0.243
H -1.078 2.442 -2.398
C -0.082 4.229 1.146
C -0.971 -2.412 -1.994
S -1.590 0.173 -2.007
H 0.267 3.963 -0.941
H -1.058 4.709 1.016
H 2.154 -1.371 -0.311
H 0.544 -0.863 -2.151
H -0.268 -2.591 2.322
C 0.066 -1.088 -0.084
N 1.610 -2.124 1.516
H 0.630 -4.008 1.742
H 1.111 -3.179 3.235
H -1.631 0.542 0.793
H 0.353 1.532 -1.919
H 0.978 0.053 1.269
C -0.832 2.240 -0.260
C -0.695 1.107 0.759
H -0.125 3.651 2.067
S 1.305 -3.495 -0.892
H -1.832 2.672 -0.144
O 0.929 5.201 1.363
SMILES: CN[C@H]1SCC[C@H]2SC[C@H](CCO)CN[C@@H]21

38
C11H22N2OS2
H -0.774 2.681 -0.705
H -0.260 -1.778 -0.647
H 0.919 -3.294 0.858
H 2.328 -1.109 2.074
C -0.707 0.773 1.249
H -2.733 3.545 -2.684
C 1.658 -0.709 1.314
C 1.762 -1.505 0.018
C -1.502 1.883 -0.876
H 1.938 0.329 1.142
H -1.737 -0.190 -0.369
H -1.868 3.259 1.739
H 0.900 -1.490 -1.937
C 3.039 -3.530 0.920
H 4.943 -3.559 0.493
H -2.418 1.085 -2.488
O 4.148 -3.210 0.087
S 0.006 -0.691 2.058
H 2.701 -1.213 -0.457
H -2.700 0.322 1.935
H -1.978 2.759 -4.085
H 1.680 -3.524 -0.710
C -1.963 1.121 2.044
C -0.965 0.588 -0.250
H 3.165 -3.081 1.910
H -0.979 3.602 -2.904
H 2.960 -4.612 1.054
N 0.260 0.244 -0.964
S -3.094 2.390 -0.126
C 0.611 -1.175 -0.933
H 0.111 0.531 -1.923
C -1.863 2.977 -3.026
H -1.698 1.184 3.101
C 1.785 -3.013 0.251
N -1.657 1.727 -2.303
H 0.028 1.577 1.363
C -2.574 2.438 1.600
H -3.470 2.668 2.175
SMILES: CN[C@H]1SCC[C@H]2SC[C@@H](CCO)CN[C@@H]21